Geometry, calculated (isolated molecules, Å, at the energy minimum)

**ONc1ccncn1, C4H5N3O**

13
C4H5N3O
C -0.190 0.161 -0.448
H -0.465 1.100 -2.179
C 0.473 -0.640 1.660
H -1.896 1.538 1.919
H 0.812 -0.920 -2.972
C -1.163 0.893 1.454
N -1.089 0.958 0.126
H 1.383 -1.302 -0.183
N -0.200 0.186 -1.836
O 1.039 -0.179 -2.405
H 1.084 -1.257 2.305
N -0.433 0.137 2.268
C 0.645 -0.676 0.290

Rotational constants (GHz): 5.447, 1.603, 1.252

**CS[C@@]1(Cc2cc(N(C)C)ccc2C(=O)O)C[C@H]2NCS[C@@H]2[C@@H]1N, C17H25N3O2S2**

49
C17H25N3O2S2
C 0.581 3.340 0.089
C -0.032 5.118 1.431
H -1.341 -5.594 1.017
H -1.336 2.766 -3.031
H -0.972 1.497 2.229
C 1.579 -1.450 1.414
H 0.513 3.088 -2.035
H -0.109 -6.002 -0.188
H -1.812 1.040 -0.125
N -1.074 -4.127 -0.457
C -0.174 -3.268 0.149
S -0.507 0.557 -2.458
H 1.827 -2.980 2.876
H -0.559 -3.928 -2.511
C -1.077 -5.513 -0.036
O 2.107 0.698 2.389
H 0.629 4.950 2.284
C -0.860 1.459 0.203
C 0.460 -3.605 1.357
H 1.541 5.154 0.141
H -1.389 3.331 -0.680
H -0.281 -1.763 -1.386
H 0.293 -4.562 1.824
C 1.344 0.181 -0.522
H 2.001 2.441 -1.340
C 0.238 1.195 -0.915
H -2.149 -4.627 -2.153
H -2.543 1.832 -2.109
H 1.121 2.900 0.940
H -1.889 -2.901 -1.951
H -0.392 6.143 1.437
H -0.790 -0.016 1.624
C 0.934 2.576 -1.170
C 2.504 -0.567 2.196
N 0.595 4.789 0.145
C -0.884 2.983 0.220
C -1.426 -3.880 -1.840
C -1.764 1.780 -2.866
N -0.489 0.946 1.526
H -2.208 1.435 -3.797
C 0.983 -1.107 0.190
H 1.865 -0.076 -1.448
H -1.831 -6.048 -0.605
H 1.180 0.819 2.054
C 0.137 -2.026 -0.428
O 3.535 -0.974 2.668
S -1.473 3.977 1.609
H 2.067 0.724 0.081
C 1.326 -2.709 1.958

Rotational constants (GHz): 0.313, 0.143, 0.115

**CS[C@@]1(Cc2cc(N(C)C)ccc2C(=O)O)C[C@H]2NCS[C@@H]2[C@H]1N, C17H25N3O2S2**

49
C17H25N3O2S2
C -1.480 -3.299 -0.112
N 2.896 -2.433 3.195
O 0.571 3.774 1.998
H 2.808 -2.372 0.467
S -0.149 -2.297 -0.797
H -0.104 -2.228 2.638
H -3.459 3.375 -3.389
H 3.077 -3.337 2.769
H -1.731 -0.827 1.092
S 4.341 -0.846 1.500
C -0.359 2.178 0.535
C 2.708 -1.427 1.012
C -0.886 0.911 0.207
C -0.544 3.232 -0.369
C 0.330 -1.312 0.667
C 0.353 2.453 1.798
H 1.666 0.404 0.793
H -3.891 0.226 -2.683
H -3.196 2.391 -4.838
C -3.036 0.351 -3.357
H 1.835 -0.715 2.809
H -1.138 -3.904 0.724
H -1.804 -3.959 -0.914
H 4.985 -2.280 3.408
C 0.671 -2.247 1.872
C -0.770 -0.309 1.087
H 1.286 0.231 -1.537
N -2.331 1.596 -3.134
C -1.570 0.762 -0.994
H 1.063 3.824 2.826
C -1.716 1.805 -1.925
N 2.001 -0.333 -1.096
H 4.052 -0.854 3.917
H -2.365 -0.497 -3.223
C 4.123 -1.657 3.190
H -0.158 4.207 -0.116
C 2.001 -1.687 2.333
H -1.879 3.353 -4.188
H 2.068 -1.203 -1.608
H -1.305 3.913 -2.229
H -2.325 -2.688 0.199
H -1.981 -0.211 -1.211
C -2.739 2.743 -3.918
C -1.198 3.065 -1.572
H -3.396 0.333 -4.381
C 1.693 -0.564 0.297
H 0.805 -3.278 1.537
O 0.738 1.642 2.613
H -0.557 -0.008 2.108

Rotational constants (GHz): 0.322, 0.146, 0.118

**CS[C@@]1(Cc2cc(N(C)C)ccc2C(=O)O)C[C@H]2NCS[C@H]2[C@@H]1N, C17H25N3O2S2**

49
C17H25N3O2S2
H 0.267 0.549 -4.538
C -1.894 2.166 -0.096
H -1.926 -0.537 -0.529
C 1.058 -2.995 0.187
C -0.569 2.200 2.023
C 0.141 3.008 -2.275
H 2.876 -3.764 -0.709
H -1.349 0.202 -2.023
H -0.759 -1.978 0.727
C 0.248 4.380 2.246
H 1.006 3.261 -2.886
H 1.792 -5.562 2.164
H -1.945 2.824 -0.965
N -3.139 1.410 0.094
H 1.181 2.895 1.302
N 1.055 -3.844 1.275
H -0.308 3.921 -1.889
S -1.047 4.659 0.956
C -1.654 2.970 1.195
O 2.225 -0.178 -3.806
H 0.015 -4.662 2.867
H -0.954 2.012 3.025
H 2.959 -4.716 1.163
C -1.060 -0.087 -1.016
H -0.189 4.591 3.220
H -0.567 2.453 -2.886
H 1.682 -5.676 0.398
O 0.015 0.083 -3.731
C 1.914 -5.010 1.237
C 1.186 -0.381 -3.226
H -3.424 0.969 -0.772
H 2.854 -2.193 -2.575
H -1.013 -4.292 1.471
N 0.644 3.004 2.156
H -1.053 0.146 1.627
H -0.407 -2.995 2.514
S 0.783 1.982 -0.943
C 1.058 -1.203 -2.003
H 0.657 0.501 1.391
C 0.034 -1.128 -1.044
C 0.047 -2.036 0.013
H -2.587 3.012 1.757
H -3.878 2.058 0.339
C 2.080 -3.040 -0.777
C -0.351 0.895 1.259
C -0.155 -3.953 2.062
C -0.700 1.182 -0.212
C 2.068 -2.155 -1.835
H 1.082 5.053 2.064

Rotational constants (GHz): 0.311, 0.145, 0.118